**Computed reaction enthalpies from bond strengths (isolated molecules, 298.15 K, bond dissociation enthalpies in kJ/mol, ±2 kJ/mol)**

O=C(O)c1cc(F)on1 + ClCl → O=C(O)c1noc(F)c1Cl + Cl: ΔH -85 kJ/mol
  broken: C-H in O=C(O)c1cc(F)on1 521, Cl-Cl in ClCl 242
  formed: C-Cl in O=C(O)c1noc(F)c1Cl 417, H-Cl in Cl 431

O=Cc1cc(C2CC2)on1 + N → NC1CC1 + O=Cc1ccon1: ΔH 63 kJ/mol
  broken: C-C in O=Cc1cc(C2CC2)on1 514, N-H in N 449
  formed: C-N in NC1CC1 400, C-H in O=Cc1ccon1 500